## Reaction energies (calculated, gas phase, 298.15 K, ±0.8 kcal/mol)

reaction	type	ΔH (kcal/mol)	ΔG (kcal/mol)
NC(=O)C1CCC(S)CC1O = NC(=O)C1=CCC(S)CC1 + O	loss of water	11.5	-0.4
NC(=O)C1CCC(S)CC1O + C = CC1CCC(S)CC1O + NC=O	exchange of groups with methane	10.8	8.1
NC(=O)C1CCC(c2ccccc2)CC1S + O[N+](=O)[O-] = NC(=O)C1CCC(c2cccc([N+](=O)[O-])c2)CC1S + O	nitration of the aromatic ring with nitric acid	-30.9	-29.2
NC(=O)C1CCC(c2ccccc2)CC1S + ClCl = NC(=O)C1CCC(c2cccc(Cl)c2)CC1S + Cl	chlorination of the aromatic ring	-26.9	-26.1
NC1CCC(C(F)(F)F)C(N)C1 + ClCl = NC1CCC(Cl)(C(F)(F)F)C(N)C1 + Cl	chlorination of a saturated carbon	-28.7	-27.5
NC1CCC(C(F)(F)F)C(N)C1 + C = CC1CCC(N)CC1N + FC(F)F	exchange of groups with methane	8.7	6.7
NC1CCC(O)CC1C=O + NO = NC1CCC(O)CC1C=NO + O	oxime formation	-10.7	-9.2
NC1CCC(O)CC1C=O + O = NC1CCC(O)CC1C(O)O	hydration of the carbonyl group	-7.3	4.1
NCC1CC(C2CC2)CCC1Cc1ccccc1 + ClCl = NCC1CC(C2CC2)CCC1Cc1ccc(Cl)cc1 + Cl	chlorination of the aromatic ring	-27.9	-26.9
NCC1CC(C2CC2)CCC1Cc1ccccc1 + O[N+](=O)[O-] = NCC1CC(C2CC2)CCC1Cc1ccccc1[N+](=O)[O-] + O	nitration of the aromatic ring with nitric acid	-29.6	-27.2
NCC1CC(Cc2ccccc2)CCC1C=O + O[N+](=O)[O-] = NCC1CC(Cc2cccc([N+](=O)[O-])c2)CCC1C=O + O	nitration of the aromatic ring with nitric acid	-30.3	-28.9
NCC1CC(Cc2ccccc2)CCC1C=O + CN = CN=CC1CCC(Cc2ccccc2)CC1CN + O	imine formation with methylamine	-4.0	-3.4
NCC1CCC(C=O)C(CO)C1 + C#N = N#CC(O)C1CCC(CN)CC1CO	addition of hydrogen cyanide to the carbonyl group	-10.3	1.1
NCC1CCC(C=O)C(CO)C1 + ClCl = NCC1CCC(C=O)C(Cl)(CO)C1 + Cl	chlorination of a saturated carbon	-33.0	-31.5
NCC1CCC(CO)CC1Br + Cl = NCC1CCC(CO)CC1Cl + Br	exchange of bromine for chlorine	2.4	2.4
NCC1CCC(CO)CC1Br + N = NCC1CCC(CO)CC1N + Br	exchange of bromine for amino	7.1	7.5